Geometry, calculated (gas phase, Å, at the energy minimum)

C=CC(=O)CF, C4H5FO:

Rotational constants (GHz): 6.120, 2.675, 1.883

11
C=CC(=O)CF
H -2.1809 -1.1139 0.0897
C -0.3938 -0.0924 -0.4638
H 2.0783 0.0519 -1.3763
C -1.7212 -0.1430 0.2672
C 0.8467 0.1218 0.3193
O -0.4089 -0.2321 -1.6687
H -2.3672 0.6390 -0.1278
H 0.7586 0.2353 1.3889
C 2.0267 0.1691 -0.3026
F -1.5820 0.0405 1.6289
H 2.9438 0.3238 0.2453

CN(c1ccccc1)c1cc2ccccc2c2ncncc12, C19H15N3:

Rotational constants (GHz): 0.540, 0.204, 0.169

37
CN(c1ccccc1)c1cc2ccccc2c2ncncc12
C -0.6497 1.3928 -1.4964
C -0.2982 2.4356 0.6897
C 0.4254 -0.6488 -2.0958
H 2.6903 -3.1848 0.2352
H -1.4649 5.3834 1.9162
C -0.5159 3.5027 1.5840
H -0.0578 3.4688 2.5637
C -0.8818 0.4688 -3.5599
C -1.8990 4.6139 -0.0512
N -0.0758 -0.5830 -3.3160
C 0.4862 1.3002 1.0789
H -1.1622 -1.4004 0.7755
H -0.8153 -5.6479 0.3181
H -1.3175 0.5113 -4.5494
N -1.1800 1.4531 -2.7388
H 1.7947 -0.6491 2.6810
H 1.6454 -5.4153 0.1360
C -1.1380 -3.5372 0.5470
H -2.1429 3.5949 -1.9267
C 0.1515 0.3081 -1.1014
C -1.6967 3.5835 -0.9436
C -0.3560 -4.6720 0.3766
C -0.5486 -2.2790 0.6297
H 1.0836 -1.4809 -1.8852
C 0.8346 -2.1463 0.5223
C 1.0267 -4.5408 0.2793
H 2.9482 0.1859 1.6135
C 0.6955 0.2474 0.2391
N 1.4724 -0.8727 0.5868
C 2.3499 -0.7139 1.7385
H -2.5170 5.4560 -0.3283
H 3.0132 -1.5713 1.7960
C -1.3036 4.5723 1.2199
C 1.6191 -3.2879 0.3435
H -2.2123 -3.6261 0.6261
C -0.8969 2.4853 -0.5842
H 0.8931 1.2933 2.0802

CS[C@@H]1C[C@@H](NO)[C@@H](S(=O)(=O)Nc2ccccc2)[C@@H]1S(C)(=O)=O, C13H20N2O5S3:

Rotational constants (GHz): 0.307, 0.172, 0.142

43
CS[C@@H]1C[C@@H](NO)[C@@H](S(=O)(=O)Nc2ccccc2)[C@@H]1S(C)(=O)=O
H -4.4394 -0.6510 2.1279
O 1.8133 -0.1511 2.5486
C -3.0874 -1.8471 3.2917
C -1.2104 0.1447 2.7705
H -3.8128 -2.6217 3.4940
O -1.2982 2.2339 0.0143
N 3.0191 -0.7880 -0.0246
H 1.3700 -2.0479 0.4226
H 1.0333 1.7669 -5.5059
H -0.2844 -0.3884 0.3945
C 1.2877 -1.3296 -1.6465
C 1.6143 -1.1635 -0.1701
H 2.3562 0.4164 -2.2633
C -1.7994 -1.9412 3.8085
H 1.3150 1.8373 -0.8345
S 0.6348 0.1445 -3.8499
O -0.8087 2.6319 -2.3731
H 1.9950 -1.9787 -2.1545
N -0.2765 1.1879 2.4996
S -0.8989 1.7212 -1.2734
C -2.0387 0.4368 -1.6832
H 0.2885 -1.7595 -1.7572
H -1.7315 -0.0255 -2.6163
O 3.7878 -1.9531 -0.3742
H 0.1332 -1.0076 3.9798
H -0.6963 1.9710 2.0078
C 0.7104 0.0243 0.2059
H 3.1999 -0.6800 0.9682
C -3.4376 -0.7429 2.5232
O 1.7647 2.0889 1.4757
H -2.9917 0.9489 -1.8033
H 4.4234 -1.6083 -1.0046
H -2.7623 1.1043 1.6442
H 2.4104 1.6658 -4.3961
C 1.3171 0.1013 -2.1835
H -1.5232 -2.7873 4.4213
C 0.7014 0.9546 -1.0274
C 1.3246 1.6912 -4.4610
S 1.1451 0.8393 1.7622
H -2.1031 -0.2746 -0.8634
C -0.8601 -0.9463 3.5643
C -2.5015 0.2486 2.2521
H 0.9170 2.5335 -3.9111

CS[C@@H]1C[C@@H](NO)[C@@H](S(=O)(=O)Nc2ccccc2)[C@H]1S(C)(=O)=O, C13H20N2O5S3:

Rotational constants (GHz): 0.355, 0.164, 0.142

43
CS[C@@H]1C[C@@H](NO)[C@@H](S(=O)(=O)Nc2ccccc2)[C@H]1S(C)(=O)=O
H -0.7218 0.1442 3.6813
C 0.0245 -0.0515 0.4069
H -3.9986 1.6378 0.2116
H -1.6627 3.8213 3.7621
H 0.9969 0.7234 2.1101
C 1.1298 -1.4481 -2.2869
C 1.9699 -2.5230 -2.0131
S -0.6635 -1.5497 -0.3396
C 3.7901 -1.3447 -3.0780
H -4.0340 1.6890 -1.5728
N 1.3621 -1.2723 2.2706
S -2.6584 1.9617 2.7330
O -2.0913 -1.4562 -0.3014
C 1.6107 -0.3238 -2.9550
S -1.8890 1.7489 -0.8017
H 0.9668 -2.1485 1.9448
C -1.2889 3.0838 3.0563
H -0.4532 2.5583 3.5167
C -1.8339 0.6283 1.8397
H 1.5804 -3.3886 -1.5008
C 2.9400 -0.2813 -3.3592
N -0.2510 -1.4910 -1.9187
H -0.7922 -0.7449 -2.3486
H 3.2441 -1.0970 2.1027
C -1.0028 1.0689 0.6153
H -0.4137 1.9472 0.8910
C -3.5685 1.2335 -0.7008
O -1.8541 3.1725 -0.6320
H -3.6199 0.1511 -0.7484
H -0.9722 3.5958 2.1502
C 0.4685 -0.2079 1.8906
O -0.0154 -2.6792 0.2477
O 2.5393 -1.1263 1.4526
H 0.9436 0.5056 -3.1511
H 4.8248 -1.3086 -3.3867
H 3.3100 0.5875 -3.8848
H 3.9574 -3.2898 -2.1865
C 3.3018 -2.4584 -2.4027
O -1.3136 1.1827 -1.9984
H -2.6559 -0.0002 1.5054
H 0.8594 0.2389 -0.2303
H -1.2196 -1.2560 2.7392
C -0.8460 -0.2333 2.6695